## Bond lengths and angles, calculated (gas phase, atoms numbered as in the SMILES, hydrogens last)

### CC(=O)OCNC(=O)CBr

bond	length (Å)
C1-C2	1.497
C2=O3	1.206
C2-O4	1.348
O4-C5	1.436
C5-N6	1.424
N6-C7	1.354
C7=O8	1.216
C7-C9	1.517
C9-Br10	1.939

angle	value (degrees)
C1-C2-O3	125.7
C1-C2-O4	111.4
O3-C2-O4	122.9
C2-O4-C5	114.0
O4-C5-N6	112.4
C5-N6-C7	121.1
N6-C7-O8	124.2
N6-C7-C9	118.2
O8-C7-C9	117.6
C7-C9-Br10	116.7

### CC(=O)OCNC(=O)CC(F)(F)F

bond	length (Å)
C1-C2	1.496
C2=O3	1.207
C2-O4	1.348
O4-C5	1.436
C5-N6	1.425
N6-C7	1.364
C7=O8	1.212
C7-C9	1.522
C9-C10	1.506
C10-F11	1.335
C10-F12	1.344
C10-F13	1.335

angle	value (degrees)
C1-C2-O3	125.7
C1-C2-O4	111.4
O3-C2-O4	122.9
C2-O4-C5	114.0
O4-C5-N6	112.6
C5-N6-C7	120.9
N6-C7-O8	123.5
N6-C7-C9	115.5
O8-C7-C9	121.0
C7-C9-C10	114.3
C9-C10-F11	110.8
C9-C10-F12	112.1
C9-C10-F13	112.0
F11-C10-F12	107.0

### CC(=O)OCNC(=O)CF

bond	length (Å)
C1-C2	1.497
C2=O3	1.206
C2-O4	1.347
O4-C5	1.436
C5-N6	1.423
N6-C7	1.356
C7=O8	1.215
C7-C9	1.513
C9-F10	1.384

angle	value (degrees)
C1-C2-O3	125.7
C1-C2-O4	111.4
O3-C2-O4	122.9
C2-O4-C5	114.1
O4-C5-N6	112.6
C5-N6-C7	121.3
N6-C7-O8	124.9
N6-C7-C9	115.4
O8-C7-C9	119.6
C7-C9-F10	112.1

### CC(=O)OCNC(=O)CO

bond	length (Å)
C1-C2	1.496
C2=O3	1.207
C2-O4	1.346
O4-C5	1.438
C5-N6	1.423
N6-C7	1.359
C7=O8	1.217
C7-C9	1.518
C9-O10	1.397

angle	value (degrees)
C1-C2-O3	125.6
C1-C2-O4	111.5
O3-C2-O4	122.9
C2-O4-C5	114.1
O4-C5-N6	112.7
C5-N6-C7	121.8
N6-C7-O8	123.7
N6-C7-C9	115.8
O8-C7-C9	120.5
C7-C9-O10	110.1

### CC(=O)OCNC(=O)COC(C)=O

bond	length (Å)
C1-C2	1.497
C2=O3	1.207
C2-O4	1.345
O4-C5	1.439
C5-N6	1.421
N6-C7	1.359
C7=O8	1.214
C7-C9	1.513
C9-O10	1.429
O10-C11	1.354
C11-C12	1.497
C11=O13	1.201

angle	value (degrees)
C1-C2-O3	125.6
C1-C2-O4	111.4
O3-C2-O4	123.0
C2-O4-C5	114.1
O4-C5-N6	112.5
C5-N6-C7	121.5
N6-C7-O8	124.3
N6-C7-C9	116.0
O8-C7-C9	119.7
C7-C9-O10	110.1
C9-O10-C11	115.0
O10-C11-C12	110.8
O10-C11-O13	122.8
C12-C11-O13	126.4

### CC(=O)OCNC(=O)C[SiH3]

bond	length (Å)
C1-C2	1.498
C2=O3	1.208
C2-O4	1.344
O4-C5	1.441
C5-N6	1.421
N6-C7	1.371
C7=O8	1.216
C7-C9	1.504
C9-Si10	1.884

angle	value (degrees)
C1-C2-O3	125.4
C1-C2-O4	111.4
O3-C2-O4	123.2
C2-O4-C5	114.3
O4-C5-N6	113.0
C5-N6-C7	121.2
N6-C7-O8	122.3
N6-C7-C9	115.3
O8-C7-C9	122.4
C7-C9-Si10	110.1